**Conformers of O=C(CC1CCC1)C[C@@H](O)[N+](=O)[O-] (calculated, gas phase, atoms numbered as in the SMILES, hydrogens last, ±0.1 kcal/mol)**

{"conformer": "1", "shape": "O1-C2-C3-C4 10°; C2-C3-C4-C5 175°; O1-C2-C8-C9 28°; C2-C8-C9-O10 -56°; C8-C9-O10-H26 48°; hydrogen bond O10-H···O1 1.94 Å", "delta_e_kcal_per_mol": 0.00}
{"conformer": "2", "shape": "O1-C2-C3-C4 2°; C2-C3-C4-C5 -70°; O1-C2-C8-C9 28°; C2-C8-C9-O10 -56°; C8-C9-O10-H26 48°; hydrogen bond O10-H···O1 1.93 Å", "delta_e_kcal_per_mol": 0.05}
{"conformer": "3", "shape": "O1-C2-C3-C4 5°; C2-C3-C4-C5 70°; O1-C2-C8-C9 44°; C2-C8-C9-O10 -51°; C8-C9-O10-H26 33°; hydrogen bond O10-H···O1 1.83 Å", "delta_e_kcal_per_mol": 0.46}
{"conformer": "4", "shape": "O1-C2-C3-C4 10°; C2-C3-C4-C5 74°; O1-C2-C8-C9 21°; C2-C8-C9-O10 -56°; C8-C9-O10-H26 51°; hydrogen bond O10-H···O1 1.95 Å", "delta_e_kcal_per_mol": 0.78}
{"conformer": "5", "shape": "O1-C2-C3-C4 96°; C2-C3-C4-C5 -68°; O1-C2-C8-C9 -24°; C2-C8-C9-O10 162°; C8-C9-O10-H26 171°", "delta_e_kcal_per_mol": 1.00}